Vibrations, computed (gas phase, harmonic)

CS[C@@]1(NN)C[C@@H]1/N=C\c1cccc(C(=O)O)c1, C12H15N3O2S:

Vibrational wavenumbers, cm⁻¹: 24, 30, 46, 65, 73, 98, 120, 140, 154, 158, 187, 214, 232, 267, 297, 304, 323, 372, 396, 411, 426, 463, 487, 528, 557, 563, 610, 639, 690, 707, 732, 744, 753, 768, 793, 839, 848, 877, 906, 918, 928, 961, 971, 978, 984, 1001, 1014, 1021, 1033, 1050, 1072, 1120, 1120, 1133, 1150, 1185, 1195, 1223, 1248, 1308, 1317, 1320, 1346, 1348, 1377, 1390, 1408, 1470, 1472, 1475, 1494, 1503, 1519, 1628, 1652, 1662, 1675, 1800, 3046, 3105, 3136, 3138, 3150, 3152, 3180, 3192, 3202, 3223, 3240, 3474, 3504, 3590, 3777
Zero-point energy: 165.0 kcal/mol
Entropy at 298.15 K (vibrations below 60 cm^-1 counted as 60): 572.3 J/(mol K)
Rotational constants (GHz): 0.898, 0.169, 0.157

Nc1n[nH]cc1NC(=O)[C@@H]1CNCS1, C7H11N5OS:

Vibrational wavenumbers, cm⁻¹: 25, 46, 70, 86, 108, 191, 204, 208, 249, 284, 344, 368, 397, 442, 460, 503, 529, 579, 647, 659, 682, 689, 704, 765, 811, 823, 836, 847, 851, 910, 948, 959, 966, 998, 1068, 1077, 1119, 1143, 1168, 1171, 1213, 1237, 1267, 1279, 1291, 1331, 1334, 1354, 1452, 1489, 1492, 1497, 1511, 1527, 1597, 1645, 1668, 1720, 3068, 3085, 3104, 3142, 3155, 3305, 3513, 3519, 3546, 3612, 3705
Zero-point energy: 125.2 kcal/mol
Entropy at 298.15 K (vibrations below 60 cm^-1 counted as 60): 479.1 J/(mol K)
Rotational constants (GHz): 1.224, 0.359, 0.310

Fc1ccc(C=C=COc2ccccc2)cc1, C15H11FO:

Vibrational wavenumbers, cm⁻¹: 4, 19, 35, 56, 72, 136, 179, 241, 277, 308, 366, 399, 417, 419, 423, 444, 500, 518, 530, 572, 623, 641, 696, 714, 721, 773, 786, 805, 820, 829, 842, 857, 860, 907, 927, 960, 979, 982, 1002, 1017, 1030, 1033, 1042, 1090, 1111, 1156, 1171, 1174, 1182, 1225, 1245, 1267, 1307, 1317, 1320, 1343, 1351, 1424, 1472, 1488, 1528, 1551, 1641, 1642, 1645, 1656, 2007, 3129, 3184, 3185, 3187, 3193, 3202, 3208, 3209, 3214, 3215, 3217
Zero-point energy: 134.7 kcal/mol
Entropy at 298.15 K (vibrations below 60 cm^-1 counted as 60): 501.7 J/(mol K)
Rotational constants (GHz): 0.856, 0.254, 0.229

C(#Cc1ccc2oncc2c1)Nc1ccccc1, C15H10N2O:

Vibrational wavenumbers, cm⁻¹: 2, 26, 30, 68, 102, 186, 223, 234, 238, 252, 329, 369, 399, 414, 421, 438, 471, 504, 522, 590, 594, 625, 635, 648, 700, 736, 759, 760, 795, 830, 834, 837, 876, 896, 898, 903, 932, 956, 970, 977, 996, 1014, 1046, 1065, 1106, 1147, 1172, 1188, 1195, 1254, 1258, 1285, 1298, 1320, 1342, 1357, 1380, 1455, 1471, 1483, 1526, 1541, 1565, 1634, 1646, 1655, 1667, 2312, 3170, 3186, 3196, 3197, 3204, 3207, 3214, 3223, 3250, 3643
Zero-point energy: 132.7 kcal/mol
Entropy at 298.15 K (vibrations below 60 cm^-1 counted as 60): 503.0 J/(mol K)
Rotational constants (GHz): 1.806, 0.136, 0.127

COc1ccc(S(=O)(=O)c2cccc(F)c2)[nH]1, C11H10FNO3S:

Vibrational wavenumbers, cm⁻¹: 20, 28, 54, 82, 118, 145, 168, 201, 238, 244, 250, 293, 307, 332, 348, 411, 450, 475, 499, 523, 534, 556, 568, 632, 644, 677, 682, 694, 714, 758, 804, 862, 901, 907, 924, 964, 998, 998, 1017, 1058, 1086, 1087, 1105, 1157, 1174, 1188, 1204, 1226, 1258, 1261, 1297, 1318, 1337, 1385, 1422, 1460, 1466, 1478, 1503, 1514, 1517, 1548, 1623, 1641, 1644, 3036, 3109, 3174, 3200, 3216, 3221, 3222, 3261, 3276, 3654
Zero-point energy: 124.9 kcal/mol
Entropy at 298.15 K (vibrations below 60 cm^-1 counted as 60): 517.3 J/(mol K)
Rotational constants (GHz): 0.655, 0.266, 0.231

CO[C@@H]1CC[C@@H](O)[C@@H]1B(O)O, C6H13BO4:

Vibrational wavenumbers, cm⁻¹: 63, 73, 90, 117, 136, 164, 203, 281, 323, 336, 365, 391, 415, 473, 499, 557, 614, 637, 739, 763, 786, 823, 896, 935, 952, 996, 1030, 1036, 1080, 1097, 1128, 1134, 1146, 1159, 1184, 1189, 1216, 1257, 1261, 1278, 1320, 1335, 1346, 1363, 1392, 1413, 1439, 1444, 1480, 1482, 1502, 1506, 1516, 2974, 2997, 3031, 3039, 3054, 3067, 3089, 3107, 3123, 3139, 3759, 3811, 3850
Zero-point energy: 127.8 kcal/mol
Entropy at 298.15 K (vibrations below 60 cm^-1 counted as 60): 444.7 J/(mol K)
Rotational constants (GHz): 1.240, 1.068, 0.654